Electron affinities of radicals (computed, isolated molecules, 298.15 K, ±2 kJ/mol)

radical: anion; electron affinity (kJ/mol)
[CH2]C(=O)OCC=NCC#N: [CH2-]C(=O)OCC=NCC#N; 221
CC(=O)OCC=N[CH]C#N: CC(=O)OCC=N[CH-]C#N; 211
[CH2]C(=O)OCC=NCC(=O)O: [CH2-]C(=O)OCC=NCC(=O)O; 233
CC(=O)OCC=N[CH]C(=O)O: CC(=O)OCC=N[CH-]C(=O)O; 230
CC(=O)OCC=NCC([O])=O: CC(=O)OCC=NCC(=O)[O-]; 363
[CH2]C(=O)OCC=NCC(C)(C)C: [CH2-]C(=O)OCC=NCC(C)(C)C; 191